## Vibrations (computed, isolated molecules, harmonic)

### COC(=O)/N=C\C=C\B(O)O, C5H8BNO4

Vibrational wavenumbers, cm⁻¹: 25, 31, 62, 110, 123, 136, 154, 196, 270, 303, 348, 378, 505, 510, 538, 588, 600, 652, 680, 828, 842, 867, 908, 982, 1012, 1022, 1035, 1065, 1134, 1187, 1222, 1253, 1282, 1332, 1369, 1415, 1445, 1480, 1497, 1509, 1658, 1701, 1779, 3067, 3126, 3140, 3150, 3151, 3184, 3854, 3887
Zero-point energy: 3.880 eV
Entropy at 298.15 K (vibrations below 60 cm^-1 counted as 60): 458.2 J/(mol K)
Rotational constants (GHz): 2.290, 0.438, 0.400

### CC(=O)O[C@@H](C=O)/C=C/[S@@](C)=O, C7H10O4S

Vibrational wavenumbers, cm⁻¹: 36, 49, 61, 83, 97, 109, 116, 176, 186, 223, 240, 270, 312, 356, 385, 437, 486, 558, 594, 646, 694, 748, 770, 803, 840, 951, 959, 977, 982, 1000, 1018, 1048, 1072, 1120, 1168, 1210, 1261, 1280, 1311, 1331, 1367, 1405, 1417, 1454, 1472, 1480, 1488, 1685, 1796, 1819, 2953, 3038, 3044, 3067, 3143, 3152, 3154, 3161, 3185, 3200
Zero-point energy: 4.491 eV
Entropy at 298.15 K (vibrations below 60 cm^-1 counted as 60): 498.8 J/(mol K)
Rotational constants (GHz): 1.595, 0.376, 0.331

### CC(=O)O[C@@H](C=O)/C=C/[S@](C)=O, C7H10O4S

Vibrational wavenumbers, cm⁻¹: 34, 49, 69, 84, 97, 102, 123, 173, 186, 221, 228, 295, 313, 359, 378, 411, 490, 571, 594, 648, 692, 747, 770, 802, 842, 950, 960, 978, 979, 1003, 1018, 1050, 1071, 1119, 1168, 1211, 1260, 1280, 1310, 1332, 1368, 1405, 1416, 1454, 1472, 1481, 1488, 1686, 1796, 1820, 2950, 3038, 3044, 3067, 3144, 3152, 3155, 3162, 3184, 3200
Zero-point energy: 4.491 eV
Entropy at 298.15 K (vibrations below 60 cm^-1 counted as 60): 498.0 J/(mol K)
Rotational constants (GHz): 1.611, 0.369, 0.343